Proton affinities, computed (gas phase, 298.15 K, ±2 kJ/mol)

COC(=O)CC=CCOS(C)(=O)=O:

ion formed	atom	proton affinity (kJ/mol)
COC(=[OH+])CC=CCOS(C)(=O)=O	O	904.6
C[OH+]C(=O)CC=CCOS(C)(=O)=O	O	834.8

COC(=O)CC=CCS:

ion formed	atom	proton affinity (kJ/mol)
COC(=[OH+])CC=CCS	O	877.4
COC(=O)CC=CC[SH2+]	S	830.4
C[OH+]C(=O)CC=CCS	O	777.4

COC(=O)CC=CC[N+](=O)[O-]:

ion formed	atom	proton affinity (kJ/mol)
COC(=[OH+])CC=CC[N+](=O)[O-]	O	860.9
C[OH+]C(=O)CC=CC[N+](=O)[O-]	O	803.2